## Reaction thermochemistry, computed (gas phase, 298.15 K, machine-learned potential, ±0.03 eV)

{"reaction": "O=CCCCCON=O + O ⇌ O=CCCCCO + O=NO", "reaction_enthalpy_ev": 0.269, "gibbs_energy_of_reaction_ev": 0.218}
{"reaction": "O=CCCCCON=O + C#N ⇌ N#CC(O)CCCCON=O", "reaction_enthalpy_ev": -0.519, "gibbs_energy_of_reaction_ev": -0.060}
{"reaction": "O=CCCCCON=O + NO ⇌ O=NOCCCCC=NO + O", "reaction_enthalpy_ev": -0.487, "gibbs_energy_of_reaction_ev": -0.429}
{"reaction": "O=CCCCCON=O + C ⇌ CC=O + CCCCON=O", "reaction_enthalpy_ev": 0.123, "gibbs_energy_of_reaction_ev": 0.011}
{"reaction": "C=CCNC=CCCl + O ⇌ C=CCNC=CCO + Cl", "reaction_enthalpy_ev": 0.288, "gibbs_energy_of_reaction_ev": 0.289}
{"reaction": "C=CCNC=CCCl + BrBr ⇌ ClCC=CNCC(Br)CBr", "reaction_enthalpy_ev": -1.278, "gibbs_energy_of_reaction_ev": -0.780}
{"reaction": "C=CCNC=CCCl + C ⇌ C=C + CCNC=CCCl", "reaction_enthalpy_ev": 0.207, "gibbs_energy_of_reaction_ev": 0.144}
{"reaction": "C=CCNC=CCCl + C=CC=C ⇌ C=CCNC1CC=CCC1CCl", "reaction_enthalpy_ev": -1.506, "gibbs_energy_of_reaction_ev": -0.858}
{"reaction": "CC(N=O)N(C)C + ClCl ⇌ CN(C)C(C)(Cl)N=O + Cl", "reaction_enthalpy_ev": -1.448, "gibbs_energy_of_reaction_ev": -1.402}
{"reaction": "CC(N=O)N(C)C + ClCl ⇌ CN(C)C(CCl)N=O + Cl", "reaction_enthalpy_ev": -1.116, "gibbs_energy_of_reaction_ev": -1.101}
{"reaction": "CC(N=O)N(C)C + C ⇌ CC + CN(C)CN=O", "reaction_enthalpy_ev": 0.247, "gibbs_energy_of_reaction_ev": 0.223}